## Enthalpies of isomers (computed, isolated molecules, 298.15 K, machine-learned potential, ±0.011 eV)

### C5H11NOS

isomer: relative enthalpy (eV)
- CSC/N=C/CCO: 0.000
- CSC/N=C\CCO: 0.184

### C12H17N3O2S

- N[C@@]1(CO)CCS[C@H]1/N=C/c1ccccc1NO: 0.000
- N[C@@]1(CO)CCS[C@@H]1/N=C/c1ccccc1NO: 0.028
- N[C@@]1(CO)CCS[C@@H]1/N=C\c1ccccc1NO: 0.093
- N[C@@]1(CO)CCS[C@H]1/N=C\c1ccccc1NO: 0.214

### C9H11NO

- CC#C/C=C(/C(N)=O)C1CC1: 0.000
- CC#C/C=C(\C(N)=O)C1CC1: 0.043

### C16H19N7O

- O=C(Nc1ccc2nncnc2c1)[C@@]12CNCN[C@@H]1N[C@H]1CC[C@H]12: 0.000
- O=C(Nc1ccc2nncnc2c1)[C@@]12CNCN[C@H]1N[C@@H]1CC[C@@H]12: 0.163
- O=C(Nc1ccc2nncnc2c1)[C@@]12CNCN[C@@H]1N[C@@H]1CC[C@@H]12: 0.188
- O=C(Nc1ccc2nncnc2c1)[C@@]12CNCN[C@@H]1N[C@H]1CC[C@@H]12: 1.046